Computed geometry (gas phase, Å, at the energy minimum)

52
C16H28N4O4
C 3.4922 -3.7814 -1.1721
H 4.9427 -0.7953 -1.7566
H -3.7590 2.0840 -1.8363
C -4.0004 1.4896 -0.9495
H -2.9474 1.6881 2.3497
H -4.0861 2.8954 0.6602
C 1.3787 -0.2726 2.4168
H -5.9679 2.3227 -0.6903
O 2.4626 -3.0031 -1.0519
C 4.4081 -0.5409 -0.8447
H 1.6250 0.7793 2.5932
H -2.3279 3.6770 -0.7712
H -3.5556 0.5032 -1.1092
C -0.0734 1.2432 0.2567
H -0.6306 -0.5654 3.1670
H 2.5541 0.9574 0.1538
C 2.2167 -0.8315 1.2699
H -5.6835 -0.4013 -0.0896
C -0.1265 -0.4437 2.2078
N 5.2999 -4.7535 -1.6271
C -2.0768 2.8799 -0.0681
C -1.0051 1.9910 -0.7050
H 1.6654 -0.8037 3.3248
C -3.3770 2.1474 0.2873
O 3.4762 -4.9105 -0.4838
H 0.1372 -0.7474 -0.5532
H -0.9328 1.5324 2.1869
H 0.7842 0.5306 -1.5715
H -0.3157 -1.3624 1.6482
C 0.7065 0.1865 -0.5369
C -5.5135 1.3554 -0.9046
H 4.6716 0.4737 -0.5485
H -5.8811 1.0281 -1.8813
O -5.9878 0.4852 0.1150
H 1.4858 -1.5750 -2.1132
C -3.1679 1.1509 1.4202
H -1.4858 1.2584 -1.3558
N 2.9780 -0.5979 -1.0973
H -4.0721 0.5675 1.5725
H 3.1689 -1.8841 -2.6764
H 3.2621 -0.8738 1.5820
C 2.5243 -1.6792 -1.8279
H -1.6743 3.3750 0.8212
O -2.1246 0.2234 1.1588
H 4.7405 -1.2274 -0.0608
C 2.1317 -0.0363 -0.0338
N 4.5758 -3.6228 -1.8898
H -0.3725 2.5999 -1.3547
C -0.8230 0.6989 1.4833
H 1.9028 -1.8594 1.0758
N 4.7279 -5.5268 -0.8326
H 0.6491 1.9709 0.6427

Structure: CN(COc1nnno1)[C@@H]1CCC[C@@H]2OC[C@H](CCO)CC[C@@H]2C1

30
C9H12N6O2S
O 0.1421 2.1765 0.9513
H -2.2742 -2.4140 -1.9682
H -0.3368 1.3683 0.6708
C 0.9838 -1.0094 0.1290
O 1.5999 0.0358 -0.6636
H 0.0760 -2.1649 -2.6307
C 4.5278 1.7442 0.9230
N -3.8261 0.1303 -0.4109
H -2.1093 2.1431 1.3726
H 1.2665 2.3774 2.5418
C -2.3872 -1.5560 -1.3290
C 2.3615 1.4957 1.1603
N -1.5073 0.0609 0.1836
C -2.7467 0.5743 0.2412
C 0.2395 -2.5645 -1.6293
C -3.6098 -0.9299 -1.1890
H -0.3570 -3.4678 -1.5052
N -2.9237 1.6421 1.0600
C -1.3265 -1.0173 -0.5849
C 2.5273 0.7331 0.0355
N -0.0788 -1.5846 -0.6064
H -4.4703 -1.2997 -1.7322
N 3.5012 2.0636 1.6587
S 4.1916 0.7382 -0.4272
H 1.2879 -2.8293 -1.5330
H 5.5278 2.1003 1.1117
N 1.1418 1.6598 1.8393
H 1.7402 -1.7684 0.3294
H 0.6192 -0.5862 1.0612
H -3.7805 2.1486 0.9406

Structure: CN(COc1scnc1NO)c1ccnc(N)n1

50
C14H32NOPSi
H -0.9074 1.5340 -2.8477
C -4.7254 -0.8059 1.0300
H 1.6505 -0.1101 -2.9332
H 2.3237 3.4925 2.3651
H 4.1825 3.0749 -0.6425
H -1.2514 -2.1971 1.2521
C 1.8123 2.9073 1.5990
H 2.7787 -0.0686 -0.8678
H 1.5574 1.4875 -3.6371
C -0.3488 0.6578 -3.1926
H -4.7724 -0.7052 -0.0534
H 0.9183 2.4780 2.0548
H 4.1062 0.9967 3.0188
H 5.0183 2.9177 0.8983
H -3.0393 -0.9174 3.3970
C 3.4854 0.4514 2.3057
P -3.6837 -2.2608 1.4349
H 4.0732 -0.3869 1.9280
C 1.1352 0.8494 -2.8587
H 0.5538 1.9946 -1.1062
H 1.4199 -0.9971 0.9376
H -0.5082 -1.4822 -3.0751
H -4.3175 0.1134 1.4553
H -1.2176 0.2611 -0.7072
H 5.1075 1.6167 -0.2871
H -0.8937 -3.4104 -0.8951
H -2.6515 -3.6031 -0.7425
C 1.4521 1.5026 -1.4947
H 1.4903 3.5952 0.8160
C -1.0154 -0.6081 -2.6621
H -2.0530 -0.6336 -2.9989
Si 2.9390 1.5784 0.9156
H 2.1666 2.3097 -1.6746
H -1.9622 -0.5799 1.1492
H -0.4547 0.6444 -4.2792
H -1.9703 -2.9876 -2.2450
H 0.2295 0.2917 0.7528
C -3.3820 -1.9387 3.2187
C 2.0250 0.5819 -0.4049
O 0.3104 -1.1187 -0.7533
C -1.0022 -0.7179 -1.1493
C 4.4479 2.3701 0.1462
H -2.6357 -2.6359 3.5980
C -2.0690 -1.6123 0.8023
N -2.0186 -1.6205 -0.6544
H -4.3040 -2.1014 3.7753
H 2.6353 0.0427 2.8536
C 0.9675 -0.3152 0.2144
C -1.8658 -2.9800 -1.1630
H -5.7364 -0.9554 1.4068

Structure: CN(CP(C)C)[C@@H]1CCCC[C@@H]([Si](C)(C)C)CO1

50
C14H32NOPSi
O -0.1923 1.7998 0.2891
C -2.8890 0.1814 0.9821
C -1.7434 -0.1441 1.9561
C -2.9563 1.6186 0.4473
C -0.8284 1.3755 -0.9138
H 1.8561 1.3251 -1.4393
C 2.3568 -1.8198 1.7914
H 1.6318 1.4612 -3.1807
H 0.9971 -0.2933 -4.8181
H 2.9149 -2.1341 -3.0009
H 3.1961 -0.4586 -3.5120
H 3.3646 -0.9213 -1.8050
H -0.5069 -1.0473 0.4373
Si 0.6243 -1.6173 2.4710
H 1.1822 0.0541 4.2275
P 1.0159 -0.7475 -2.4054
C 0.7008 -0.9249 4.2073
H -1.6427 0.6774 2.6725
H 2.3245 -2.1385 0.7473
H 2.9208 -0.8872 1.8402
N -0.1187 1.7759 -2.1128
C 0.0990 3.2144 -2.2180
H 0.5670 3.4232 -3.1787
H -0.8501 0.2866 -0.9315
C 0.3620 -0.8374 -4.1167
H -2.0718 -1.0099 2.5393
H 2.9114 -2.5723 2.3547
H 1.3782 0.4630 0.5008
C 1.1629 1.0934 -2.2634
H 0.7489 3.5950 -1.4216
H -0.8445 3.7506 -2.1839
H -3.8202 -0.0146 1.5176
H -2.5438 2.2927 1.1988
C -2.2616 1.8770 -0.8873
C 0.4698 0.7743 1.0263
H 0.3358 -3.9875 3.1220
H -0.2613 -3.7080 1.4867
H 0.7768 1.2721 1.9491
H -2.7995 1.3825 -1.6990
C -0.2158 -3.2873 2.4924
H -0.2974 -0.8145 4.6333
H -0.6347 -0.3987 -4.1313
H -2.8694 -0.5318 0.1513
C -0.3649 -0.4583 1.3521
H -1.2345 -3.2291 2.8775
H 0.2866 -1.8770 -4.4326
H -4.0052 1.8949 0.3233
C 2.7929 -1.0893 -2.7175
H 1.2702 -1.5866 4.8621
H -2.2944 2.9476 -1.0872

Structure: CN(CP(C)C)[C@@H]1CCCC[C@H]([Si](C)(C)C)CO1

47
C14H23F3N5OP
H 3.1770 1.1369 -2.4456
H 3.4141 1.1627 -0.7117
H 2.5511 -1.0625 -2.3847
H -3.6715 -2.6959 -4.7881
C -2.1939 -2.2012 -3.3553
C -0.0965 -1.4111 -1.3080
N 2.8968 -0.6847 -1.5134
C 0.7807 -0.8456 -0.1694
F 3.4263 -0.2191 1.2890
H -3.8850 0.3085 -2.1177
H 1.4080 2.3816 -1.2252
H 0.4162 -1.3052 0.7520
C -1.6742 1.3250 4.2200
H 2.1013 -2.4067 -0.7312
H 1.6910 0.0753 3.0597
H -0.0233 3.2188 0.6192
C 1.3560 1.2963 -1.3001
O 0.2723 -2.3581 -1.9917
C 2.7756 0.7684 -1.5032
P -0.2548 1.5554 3.0746
C -0.7539 2.6348 0.0490
H -2.1394 1.1326 1.6320
H 0.7282 1.0505 -2.1619
H -1.4495 -2.9460 -3.5565
H 1.4115 0.9687 0.8034
C -3.4712 -0.5376 -2.6400
N -3.3620 -2.1097 -4.0369
C 0.7521 0.6958 -0.0336
H -2.4655 2.0327 3.9766
N -4.1527 -1.1112 -3.6254
H -1.4320 0.0352 -0.9080
C -2.2342 -1.1803 -2.4273
C 0.7796 0.1509 3.6473
C -1.0973 0.8101 1.5732
H -1.7495 2.9253 0.3807
N -0.6082 1.1952 0.2477
C 3.0824 -1.4253 0.8008
H -1.1039 -0.2787 1.6627
F 2.4515 -2.0742 1.7945
H -2.0753 0.3107 4.1703
H -0.6667 2.8824 -1.0052
F 4.2134 -2.0806 0.5599
H 1.0691 0.3392 4.6814
C 2.2058 -1.3640 -0.4365
H -1.3478 1.5217 5.2402
N -1.2970 -0.8167 -1.4602
H 0.2454 -0.8002 3.6028

Structure: CN(CP(C)C)[C@@H]1CCN[C@@H](C(F)(F)F)[C@@H]1C(=O)Nc1cn[nH]c1

32
C9H17N4PS
C 1.4236 -1.2094 0.5271
C 2.1540 1.4498 1.0264
H 2.8741 2.2602 0.9186
N -1.3814 2.7737 -1.2160
H -3.2542 -1.5253 2.5641
C -1.5531 -1.3354 1.2554
H -3.3741 1.8415 0.2171
H 1.7301 -2.2342 0.2958
N 0.3114 -0.7939 -0.3255
C -0.9343 -0.5265 0.3015
H 1.2649 1.6875 0.4408
H -0.1335 -2.6073 -1.3495
P 2.9330 -0.1240 0.4938
H 3.4628 -0.6557 -1.8249
C -2.7703 -0.9190 1.8078
C -1.6180 0.6374 -0.1048
H 1.1199 -1.2087 1.5759
H 2.1514 0.5448 -1.7441
H -0.5688 -1.1047 -2.1954
H -1.9569 -3.3482 2.3003
H -2.2518 2.8740 -1.7198
N -1.0710 1.4006 -1.1269
C 3.0954 0.2257 -1.3003
H -1.5119 3.1675 -0.2888
C -2.8334 0.9493 0.5016
H -0.0802 1.2334 -1.2248
H 1.8793 1.3820 2.0787
C 0.1737 -1.5751 -1.5528
S -0.8398 -2.8809 1.7330
N -3.3967 0.1914 1.4456
H 1.1257 -1.5902 -2.0798
H 3.8301 1.0198 -1.4298

Structure: CN(CP(C)C)c1c(S)cncc1NN